Pair of linked rings of single atoms of Ca and F, Ca11F12, computed

Start (Å):
Ca 3.30 1.99 0.04
F 1.92 3.25 0.02
Ca -0.00 3.90 0.01
Ca -2.01 3.53 -0.14
F -3.31 1.88 0.05
F -3.86 -0.10 0.01
F -3.36 -2.01 0.12
F -1.99 -3.57 0.00
Ca 0.16 -3.81 0.15
Ca 1.83 -3.34 0.01
F 3.32 -1.79 0.01
F 7.99 0.08 0.03
Ca 7.35 -0.01 1.97
F 6.01 -0.03 3.26
Ca 4.01 -0.10 3.84
F 2.05 0.03 3.58
Ca 0.63 -0.01 1.92
Ca 0.26 0.02 0.07
F 0.69 0.00 -1.92
Ca 2.05 0.04 -3.43
F 4.02 0.00 -3.80
F 5.90 -0.01 -3.23
Ca 7.38 0.00 -2.00

Relaxed: Ca11F12
Energy released: 1040 kcal/mol, ±2%